## Calculated enthalpies of homolysis of CS(=O)C=C(O)COC(F)(F)F (isolated molecules, 298.15 K, ±2 kJ/mol)

bond,radicals formed,enthalpy of homolysis (kJ/mol)
C-F,CS(=O)C=C(O)CO[C](F)F + fluorine atom ([F]),536.2
C-O,CS(=O)C=[C]COC(F)(F)F + hydroxyl radical ([OH]),484.7
C-H,CS(=O)[C]=C(O)COC(F)(F)F + hydrogen atom ([H]),482.5
C-O,CS(=O)C=C(O)C[O] + F[C](F)F,433.6
C-H,[CH2]S(=O)C=C(O)COC(F)(F)F + hydrogen atom ([H]),430.6
C-C,CS(=O)C=[C]O + [CH2]OC(F)(F)F,410.8
O-H,CS(=O)C=C([O])COC(F)(F)F + hydrogen atom ([H]),383.1
C-H,CS(=O)C=C(O)[CH]OC(F)(F)F + hydrogen atom ([H]),373.4
C-O,[CH2]C(O)=CS(C)=O + [O]C(F)(F)F,358.5
C-S,C[S]=O + [CH]=C(O)COC(F)(F)F,307.9
C-S,methyl radical ([CH3]) + O=[S]C=C(O)COC(F)(F)F,212.9